**Calculated effects of one substituent (gas phase, 298.15 K, machine-learned potential, ±0.5 kcal/mol)**

Bond dissociation enthalpy

{"substituent": "phenyl", "molecule": "O=NOCC(=O)Cc1ccccc1", "product": "O=[C]CON=O + [CH2]c1ccccc1", "bond_dissociation_enthalpy_kcal_per_mol": 73.4}
{"substituent": "dimethylamino", "molecule": "CN(C)CC(=O)CON=O", "product": "[CH2]N(C)C + O=[C]CON=O", "bond_dissociation_enthalpy_kcal_per_mol": 76.5}
{"substituent": "bromo", "molecule": "O=NOCC(=O)CBr", "product": "O=[C]CON=O + [CH2]Br", "bond_dissociation_enthalpy_kcal_per_mol": 82.2}
{"substituent": "fluoro", "molecule": "O=NOCC(=O)CF", "product": "O=[C]CON=O + [CH2]F", "bond_dissociation_enthalpy_kcal_per_mol": 83.3}
{"substituent": "H", "molecule": "CC(=O)CON=O", "product": "[CH3] + O=[C]CON=O", "bond_dissociation_enthalpy_kcal_per_mol": 85.7}

{"substituent": "cyano", "molecule": "CS(=O)(=O)CC#CCC#N", "product": "[C]#CCS(C)(=O)=O + [CH2]C#N", "bond_dissociation_enthalpy_kcal_per_mol": 115.1}
{"substituent": "carbamoyl", "molecule": "CS(=O)(=O)CC#CCC(N)=O", "product": "[C]#CCS(C)(=O)=O + [CH2]C(N)=O", "bond_dissociation_enthalpy_kcal_per_mol": 125.9}
{"substituent": "tert-butyl", "molecule": "CC(C)(C)CC#CCS(C)(=O)=O", "product": "[CH2]C(C)(C)C + [C]#CCS(C)(=O)=O", "bond_dissociation_enthalpy_kcal_per_mol": 128.9}
{"substituent": "aminomethyl", "molecule": "CS(=O)(=O)CC#CCCN", "product": "[C]#CCS(C)(=O)=O + [CH2]CN", "bond_dissociation_enthalpy_kcal_per_mol": 129.4}
{"substituent": "hydroxymethyl", "molecule": "CS(=O)(=O)CC#CCCO", "product": "[C]#CCS(C)(=O)=O + [CH2]CO", "bond_dissociation_enthalpy_kcal_per_mol": 129.8}

Deprotonation enthalpy

{"substituent": "nitro", "molecule": "O=[N+]([O-])CCCCc1ccccc1", "product": "O=[N+]([O-])[CH-]CCCc1ccccc1", "deprotonation_enthalpy_kcal_per_mol": 353.0}
{"substituent": "formyl", "molecule": "O=CCCCCc1ccccc1", "product": "O=C[CH-]CCCc1ccccc1", "deprotonation_enthalpy_kcal_per_mol": 361.6}
{"substituent": "methylsulfonyl", "molecule": "CS(=O)(=O)CCCCc1ccccc1", "product": "CS(=O)(=O)[CH-]CCCc1ccccc1", "deprotonation_enthalpy_kcal_per_mol": 363.9}
{"substituent": "methoxycarbonyl", "molecule": "COC(=O)CCCCc1ccccc1", "product": "COC(=O)[CH-]CCCc1ccccc1", "deprotonation_enthalpy_kcal_per_mol": 368.3}
{"substituent": "cyano", "molecule": "N#CCCCCc1ccccc1", "product": "N#C[CH-]CCCc1ccccc1", "deprotonation_enthalpy_kcal_per_mol": 369.9}